**Reaction enthalpies from bond strengths, calculated (gas phase, 298.15 K, bond dissociation enthalpies in kJ/mol, ±2 kJ/mol)**

CC(C)(C)CS(=O)(=O)NC[N+](=O)[O-] + ammonia, N -> NC[N+](=O)[O-] + CC(C)(C)CS(N)(=O)=O; broken C-N in CC(C)(C)CS(=O)(=O)NC[N+](=O)[O-] 374.2, N-H in ammonia, N 448.6; formed C-N in NC[N+](=O)[O-] 372.2, N-H in CC(C)(C)CS(N)(=O)=O 442.8; ΔH 822.8 - 815.0 = 7.8 kJ/mol

CSCNc1cccc(C(N)=O)c1 + methane, C -> CCNc1cccc(C(N)=O)c1 + methanethiol, CS; broken C-S in CSCNc1cccc(C(N)=O)c1 271.4, C-H in methane, C 438.0; formed C-C in CCNc1cccc(C(N)=O)c1 340.4, S-H in methanethiol, CS 360.3; ΔH 709.4 - 700.7 = 8.7 kJ/mol